**Calculated binding of pairs of molecules (isolated molecules, best geometry found, against the relaxed molecules far apart, from a machine-learned potential, ±0.004 eV)**

pair	interaction energy (eV)	closest contact
CBCF with acetylene, C#C	-0.128	F···H 2.47 Å
CSCCN=O with benzene, c1ccccc1	-0.204	H···C 2.84 Å
methylamine, CN with acrolein, C=CC=O	-0.208	H···O 2.27 Å
[C-]#[N+]C[SiH3] with methanol, CO	-0.229	C···H 2.15 Å
COC(=O)CP with hydrogen bromide, Br	-0.292	O···H 1.83 Å
C=C(Cl)[C@@H]1CO1 with acetic acid, CC(=O)O	-0.324	O···H 1.84 Å